Electron affinities of radicals (calculated, gas phase, 298.15 K, machine-learned potential, ±0.5 kcal/mol)

radical: anion | electron affinity (kcal/mol)
CCC1C=C[C](C(=O)O)C=C1: CCC1C=C[C-](C(=O)O)C=C1 | 40.3
CCC1C=CC(C([O])=O)C=C1: CCC1C=CC(C(=O)[O-])C=C1 | 82.7
COC(=O)[C]1C=CC(Oc2ccccc2)C=C1: COC(=O)[C-]1C=CC(Oc2ccccc2)C=C1 | 53.8
COC1C=C[C](C#N)C=C1: COC1C=C[C-](C#N)C=C1 | 51.6
COCC1C=C[C](S(C)(=O)=O)C=C1: COCC1C=C[C-](S(C)(=O)=O)C=C1 | 45.9
[CH2]S(=O)(=O)C1C=CC(COC)C=C1: [CH2-]S(=O)(=O)C1C=CC(COC)C=C1 | 52.7